# Bonds broken and formed, calculated (gas phase, 298.15 K, bond dissociation enthalpies in kJ/mol, from a machine-learned potential, ±2 kJ/mol)

O=COc1c[nH]cn1 + chlorine, ClCl -> O=COc1nc[nH]c1Cl + hydrogen chloride, Cl; broken C-H in O=COc1c[nH]cn1 510, Cl-Cl in chlorine, ClCl 242; formed C-Cl in O=COc1nc[nH]c1Cl 419, H-Cl in hydrogen chloride, Cl 431; ΔH 752 - 850 = -98 kJ/mol

O=Cc1c[nH]nn1 + hydrogen bromide, Br -> O=CBr + c1c[nH]nn1; broken C-C in O=Cc1c[nH]nn1 442, Br-H in hydrogen bromide, Br 365; formed C-Br in O=CBr 283, C-H in c1c[nH]nn1 502; ΔH 807 - 785 = 22 kJ/mol